## Calculated conformers (isolated molecules, atoms numbered as in the SMILES, hydrogens last, ±0.4 kJ/mol)

### CN1CC[C@@H](C(=O)O)[C@@H]2CCC[C@@](C(F)F)(C(F)(F)F)C[C@@H]21

conformer	shape	energy above the lowest (kJ/mol)
1	C4-C5-C6-O7 66°; C5-C6-O8-H31 178°; C12-C13-C14-F15 -174°; C12-C13-C17-F18 -59°; C1 on N2 equatorial; C6 on C5 equatorial; C10 on C9 equatorial; C21 on C22 axial	0.0
2	C4-C5-C6-O7 51°; C5-C6-O8-H31 -179°; C12-C13-C14-F15 60°; C12-C13-C17-F18 -167°; C1 on N2 equatorial; C6 on C5 equatorial; C10 on C9 equatorial; C21 on C22 axial	1.8
3	C4-C5-C6-O7 81°; C5-C6-O8-H31 177°; C12-C13-C14-F15 60°; C12-C13-C17-F18 74°; C1 on N2 equatorial; C6 on C5 equatorial; C10 on C9 equatorial; C21 on C22 axial	2.2
4	C4-C5-C6-O7 -8°; C5-C6-O8-H31 178°; C12-C13-C14-F15 45°; C12-C13-C17-F18 170°; C1 on N2 equatorial; C6 on C5 axial; C10 on C9 axial; C21 on C22 equatorial	12.2
5	C4-C5-C6-O7 90°; C5-C6-O8-H31 176°; C12-C13-C14-F15 -171°; C12-C13-C17-F18 -54°; C1 on N2 axial; C6 on C5 equatorial; C10 on C9 equatorial; C21 on C22 axial	20.0

### CC(C)C/C=N/CC=O

conformer	shape	energy above the lowest (kJ/mol)
1	C1-C2-C4-C5 -174°; C2-C4-C5-N6 -121°; C5-N6-C7-C8 -128°; N6-C7-C8-O9 149°	0.0
2	C1-C2-C4-C5 -65°; C2-C4-C5-N6 120°; C5-N6-C7-C8 -127°; N6-C7-C8-O9 150°	0.2
3	C1-C2-C4-C5 -64°; C2-C4-C5-N6 117°; C5-N6-C7-C8 90°; N6-C7-C8-O9 -18°	2.3
4	C1-C2-C4-C5 62°; C2-C4-C5-N6 112°; C5-N6-C7-C8 125°; N6-C7-C8-O9 -147°	3.7